**Conformers (calculated, gas phase, atoms numbered as in the SMILES, hydrogens last, machine-learned potential, ±0.4 kJ/mol)**

COc1ccc(CC(=O)O/N=C/N)cc1:

{"conformer": "1", "shape": "C1-O2-C3-C4 180°; C5-C6-C7-C8 109°; C6-C7-C8-O9 90°; C7-C8-O10-N11 177°; C8-O10-N11-C12 -161°", "delta_e_kj_per_mol": 0.00}
{"conformer": "2", "shape": "C1-O2-C3-C4 -180°; C5-C6-C7-C8 65°; C6-C7-C8-O9 -85°; C7-C8-O10-N11 179°; C8-O10-N11-C12 156°", "delta_e_kj_per_mol": 0.20}
{"conformer": "3", "shape": "C1-O2-C3-C4 -180°; C5-C6-C7-C8 -103°; C6-C7-C8-O9 -85°; C7-C8-O10-N11 -177°; C8-O10-N11-C12 170°", "delta_e_kj_per_mol": 0.26}
{"conformer": "4", "shape": "C1-O2-C3-C4 178°; C5-C6-C7-C8 -69°; C6-C7-C8-O9 84°; C7-C8-O10-N11 180°; C8-O10-N11-C12 -156°", "delta_e_kj_per_mol": 0.28}
{"conformer": "5", "shape": "C1-O2-C3-C4 -180°; C5-C6-C7-C8 115°; C6-C7-C8-O9 93°; C7-C8-O10-N11 177°; C8-O10-N11-C12 -171°", "delta_e_kj_per_mol": 0.69}

COc1ccc(CC(=O)O/N=C\N)cc1:

{"conformer": "1", "shape": "C1-O2-C3-C4 179°; C5-C6-C7-C8 117°; C6-C7-C8-O9 98°; C7-C8-O10-N11 -4°; C8-O10-N11-C12 171°", "delta_e_kj_per_mol": 0.00}
{"conformer": "2", "shape": "C1-O2-C3-C4 0°; C5-C6-C7-C8 65°; C6-C7-C8-O9 -97°; C7-C8-O10-N11 5°; C8-O10-N11-C12 -173°", "delta_e_kj_per_mol": 0.23}
{"conformer": "3", "shape": "C1-O2-C3-C4 0°; C5-C6-C7-C8 63°; C6-C7-C8-O9 -98°; C7-C8-O10-N11 4°; C8-O10-N11-C12 -176°", "delta_e_kj_per_mol": 0.25}
{"conformer": "4", "shape": "C1-O2-C3-C4 0°; C5-C6-C7-C8 122°; C6-C7-C8-O9 100°; C7-C8-O10-N11 -4°; C8-O10-N11-C12 172°", "delta_e_kj_per_mol": 0.51}
{"conformer": "5", "shape": "C1-O2-C3-C4 -1°; C5-C6-C7-C8 115°; C6-C7-C8-O9 96°; C7-C8-O10-N11 -4°; C8-O10-N11-C12 175°", "delta_e_kj_per_mol": 0.51}

COc1ccc(CC(=O)O/N=C/O)cc1:

{"conformer": "1", "shape": "C1-O2-C3-C4 -179°; C5-C6-C7-C8 105°; C6-C7-C8-O9 88°; C7-C8-O10-N11 176°; C8-O10-N11-C12 178°", "delta_e_kj_per_mol": 0.00}
{"conformer": "2", "shape": "C1-O2-C3-C4 -179°; C5-C6-C7-C8 109°; C6-C7-C8-O9 96°; C7-C8-O10-N11 179°; C8-O10-N11-C12 -155°", "delta_e_kj_per_mol": 0.05}
{"conformer": "3", "shape": "C1-O2-C3-C4 178°; C5-C6-C7-C8 -112°; C6-C7-C8-O9 -86°; C7-C8-O10-N11 -174°; C8-O10-N11-C12 -172°", "delta_e_kj_per_mol": 0.13}
{"conformer": "4", "shape": "C1-O2-C3-C4 -179°; C5-C6-C7-C8 67°; C6-C7-C8-O9 -86°; C7-C8-O10-N11 -173°; C8-O10-N11-C12 -167°", "delta_e_kj_per_mol": 0.28}

COc1ccc(CC(=O)O/N=C/[Si](C)(C)C)cc1:

{"conformer": "1", "shape": "C1-O2-C3-C4 179°; C5-C6-C7-C8 142°; C6-C7-C8-O9 113°; C7-C8-O10-N11 -5°; C8-O10-N11-C12 162°", "delta_e_kj_per_mol": 0.00}
{"conformer": "2", "shape": "C1-O2-C3-C4 180°; C5-C6-C7-C8 131°; C6-C7-C8-O9 104°; C7-C8-O10-N11 -3°; C8-O10-N11-C12 175°", "delta_e_kj_per_mol": 0.37}
{"conformer": "3", "shape": "C1-O2-C3-C4 -2°; C5-C6-C7-C8 -52°; C6-C7-C8-O9 107°; C7-C8-O10-N11 -7°; C8-O10-N11-C12 166°", "delta_e_kj_per_mol": 0.58}
{"conformer": "4", "shape": "C1-O2-C3-C4 -179°; C5-C6-C7-C8 -46°; C6-C7-C8-O9 106°; C7-C8-O10-N11 -5°; C8-O10-N11-C12 172°", "delta_e_kj_per_mol": 0.99}